Calculated heats of reaction (gas phase, 298.15 K, ±2 to 5 kJ/mol)

reaction: ΔH (kJ/mol), ΔG (kJ/mol), log10 K
C#Cn1nnnc1C#CC(O)Br + [H][H] -> C#Cn1nnnc1C=CC(O)Br: -210, -171, 30.0
C#Cn1nnnc1C#CC(O)Br + ClCl -> C#Cn1nnnc1C#CC(O)(Cl)Br + Cl: -101, -97, 17.0
C#Cn1nnnc1C#CC(O)Br + N -> C#Cn1nnnc1C#CC(N)O + Br: -7, -6, 1.0
C#Cn1nnnc1C#CC(O)Br + C -> C#CC(O)Br + C#Cn1nnnc1C: -1, -11, 1.9
C#Cn1nnnc1C#CC(O)Br -> C#Cn1nnnc1C#CC(=O)Br + [H][H]: 64, 27, -4.7
C#Cn1nnnc1C#CC(O)Br + [H][H] -> C=Cn1nnnc1C#CC(O)Br: -225, -188, 33.0
C#Cn1nnnc1C#CC(O)Br + Cl -> C#Cn1nnnc1C#CC(O)Cl + Br: 8, 8, -1.4
C#Cn1nnnc1C#CC(O)Br + C -> C#Cc1nnnn1C#C + CC(O)Br: -2, -9, 1.7
CSCC(N)CBr + C -> CBr + CSCC(C)N: 19, 13, -2.3
CSCC(N)CBr + ClCl -> CSCC(N)(Cl)CBr + Cl: -140, -135, 23.6
CSCC(N)CBr + Cl -> CSCC(N)CCl + Br: 9, 9, -1.6
CSCC(N)CBr + C -> CCBr + CSCCN: 27, 17, -3.0
CSCC(N)CBr -> C=C(N)CSC + Br: 42, -3, 0.5
CSCC(N)CBr + ClCl -> CSCC(N)C(Cl)Br + Cl: -113, -109, 19.1
CSCC(N)CBr + OO -> CS(=O)CC(N)CBr + O: -218, -209, 36.6
CSCC(N)CBr + N -> CSCC(N)CN + Br: 23, 26, -4.5
CC(=O)Oc1cnc(S)nc1 + ClCl -> O=C(CCl)Oc1cnc(S)nc1 + Cl: -92, -88, 15.4
CC(=O)Oc1cnc(S)nc1 + ClCl -> CC(=O)Oc1cnc(S)nc1Cl + Cl: -126, -123, 21.5
CC(=O)Oc1cnc(S)nc1 + O[N+](=O)[O-] -> CC(=O)Oc1cnc(S)nc1[N+](=O)[O-] + O: -99, -92, 16.2
CC(=O)Oc1cnc(S)nc1 + O -> CC(=O)O + Oc1cnc(S)nc1: -7, -13, 2.2
CC(=O)Oc1cnc(S)nc1 + C -> CC + O=COc1cnc(S)nc1: 45, 44, -7.7
OCCN=CCc1ccccc1 + [H][H] -> OCCNCCc1ccccc1: -88, -51, 8.9
OCCN=CCc1ccccc1 + O[N+](=O)[O-] -> O=[N+]([O-])c1cccc(CC=NCCO)c1 + O: -126, -120, 21.0
OCCN=CCc1ccccc1 + O[N+](=O)[O-] -> O=[N+]([O-])c1ccc(CC=NCCO)cc1 + O: -126, -120, 21.1
OCCN=CCc1ccccc1 + ClCl -> OCCN=CCc1ccccc1Cl + Cl: -126, -122, 21.3
OCCN=CCc1ccccc1 -> C=CN=CCc1ccccc1 + O: 29, -19, 3.3
OCCN=CCc1ccccc1 + C -> CCO + CN=CCc1ccccc1: 25, 13, -2.2
OCCN=CCc1ccccc1 + C -> CCN=CCc1ccccc1 + CO: 30, 19, -3.4
OCCN=CCc1ccccc1 + ClCl -> OCC(Cl)N=CCc1ccccc1 + Cl: -127, -124, 21.7
N=CC=CB(O)O + BrBr -> N=CC(Br)C(Br)B(O)O: -94, -47, 8.2
N=CC=CB(O)O + O -> N=CC(O)CB(O)O: -42, 4, -0.7
N=CC=CB(O)O + C -> C=CB(O)O + CC=N: 44, 32, -5.6
N=CC=CB(O)O + Br -> N=CC(Br)CB(O)O: -57, -13, 2.2
N=CC=CB(O)O + [H][H] -> N=CCCB(O)O: -108, -73, 12.7
N=CC=CB(O)O + C -> C=N + CC=CB(O)O: 52, 40, -7.1
N=CC=CB(O)O + Cl -> N=CC(Cl)CB(O)O: -35, 7, -1.2
N=CC=CB(O)O + Cl -> N=CCC(Cl)B(O)O: -43, 2, -0.3
Cc1c(C#N)cccc1NCc1ccnc(B(O)O)n1 + O -> Cc1c(NCc2ccnc(B(O)O)n2)cccc1C(N)=O: -64, -13, 2.2
Cc1c(C#N)cccc1NCc1ccnc(B(O)O)n1 + C -> C#N + Cc1cccc(NCc2ccnc(B(O)O)n2)c1C: 44, 44, -7.6
Cc1c(C#N)cccc1NCc1ccnc(B(O)O)n1 + ClCl -> Cc1c(C#N)cccc1NC(Cl)c1ccnc(B(O)O)n1 + Cl: -116, -110, 19.3
Cc1c(C#N)cccc1NCc1ccnc(B(O)O)n1 + O[N+](=O)[O-] -> Cc1c(NCc2ccnc(B(O)O)n2)ccc([N+](=O)[O-])c1C#N + O: -106, -97, 17.1
Cc1c(C#N)cccc1NCc1ccnc(B(O)O)n1 + ClCl -> Cc1c(NCc2ccnc(B(O)O)n2)ccc(Cl)c1C#N + Cl: -113, -110, 19.3
Cc1c(C#N)cccc1NCc1ccnc(B(O)O)n1 + O[N+](=O)[O-] -> Cc1c(C#N)cc([N+](=O)[O-])cc1NCc1ccnc(B(O)O)n1 + O: -122, -113, 19.8
Cc1c(C#N)cccc1NCc1ccnc(B(O)O)n1 + ClCl -> Cc1c(C#N)cccc1NCc1cc(Cl)nc(B(O)O)n1 + Cl: -126, -123, 21.6
Cc1c(C#N)cccc1NCc1ccnc(B(O)O)n1 + ClCl -> N#Cc1cccc(NCc2ccnc(B(O)O)n2)c1CCl + Cl: -116, -111, 19.4
C=CC(=C=O)CCC(C)=O + Cl -> CC(=O)CCC(=C=O)CCCl: -41, 3, -0.5
C=CC(=C=O)CCC(C)=O + C=CC=C -> CC(=O)CCC(=C=O)C1CC=CCC1: -144, -82, 14.4
C=CC(=C=O)CCC(C)=O + C -> C=CC(C)=C=O + CCC(C)=O: 14, 2, -0.3
C=CC(=C=O)CCC(C)=O + Br -> CC(=O)CCC(=C=O)CCBr: -48, -4, 0.6
C=CC(=C=O)CCC(C)=O + O -> CC(=O)CCC(=C=O)C(C)O: -41, 8, -1.4
C=CC(=C=O)CCC(C)=O + NO -> C=CC(=C=O)CCC(C)=NO + O: -42, -33, 5.7
C=CC(=C=O)CCC(C)=O + ClCl -> C=CC(=C=O)C(Cl)CC(C)=O + Cl: -117, -114, 20.0
C=CC(=C=O)CCC(C)=O + BrBr -> CC(=O)CCC(=C=O)C(Br)CBr: -107, -57, 10.0